**Vibrations (computed, isolated molecules, harmonic)**

**C[C@@](O)(C#N)Oc1ccccc1, C9H9NO2**

Vibrational wavenumbers, cm⁻¹: 39, 84, 100, 166, 179, 231, 274, 310, 359, 378, 414, 426, 500, 521, 557, 602, 628, 655, 710, 725, 798, 832, 852, 930, 957, 974, 989, 1008, 1021, 1044, 1093, 1118, 1172, 1174, 1184, 1213, 1253, 1315, 1347, 1389, 1436, 1487, 1491, 1493, 1528, 1638, 1643, 2282, 3072, 3166, 3170, 3188, 3197, 3207, 3213, 3217, 3790
Zero-point energy: 4.447 eV
Entropy at 298.15 K (vibrations below 60 cm^-1 counted as 60): 427.9 J/(mol K)
Rotational constants (GHz): 1.845, 0.687, 0.583

**C1COC[C@@H](O[C@@]23C[C@@H]4NCOC[C@@H]4[C@H]2CCCO3)C1, C15H25NO4**

Vibrational wavenumbers, cm⁻¹: 38, 53, 54, 80, 113, 137, 177, 197, 210, 216, 244, 258, 276, 325, 348, 363, 375, 401, 415, 440, 450, 463, 496, 503, 530, 561, 598, 623, 642, 671, 707, 776, 797, 831, 836, 862, 876, 891, 903, 910, 918, 938, 942, 962, 970, 994, 1000, 1024, 1041, 1056, 1063, 1068, 1085, 1092, 1104, 1113, 1140, 1145, 1154, 1156, 1164, 1183, 1188, 1195, 1207, 1212, 1228, 1239, 1251, 1256, 1264, 1278, 1302, 1310, 1320, 1324, 1326, 1333, 1343, 1347, 1348, 1352, 1370, 1374, 1382, 1384, 1391, 1399, 1412, 1416, 1423, 1424, 1433, 1485, 1485, 1492, 1495, 1497, 1502, 1507, 1509, 1515, 1516, 1524, 2970, 2980, 2984, 2988, 3030, 3034, 3036, 3040, 3043, 3050, 3056, 3059, 3065, 3076, 3083, 3089, 3091, 3095, 3099, 3107, 3110, 3116, 3120, 3134, 3523
Zero-point energy: 10.941 eV
Entropy at 298.15 K (vibrations below 60 cm^-1 counted as 60): 547.9 J/(mol K)
Rotational constants (GHz): 0.506, 0.247, 0.188